# Conformers (computed, gas phase, atoms numbered as in the SMILES, hydrogens last, machine-learned potential, ±0.1 kcal/mol)

## C=CCS(=O)(=O)[C@@H]1CCC[C@@H]([Si](C)(C)C)SC1

{"conformer": "1", "shape": "C1-C2-C3-S4 120°; C2-C3-S4-O5 -174°; C3-S4-C7-C8 -63°; C10-C11-Si12-C13 73°", "energy_above_the_lowest_kcal_per_mol": 0.00}
{"conformer": "2", "shape": "C1-C2-C3-S4 119°; C2-C3-S4-O5 -177°; C3-S4-C7-C8 -66°; C10-C11-Si12-C13 -51°", "energy_above_the_lowest_kcal_per_mol": 0.09}
{"conformer": "3", "shape": "C1-C2-C3-S4 -126°; C2-C3-S4-O5 -51°; C3-S4-C7-C8 50°; C10-C11-Si12-C13 73°", "energy_above_the_lowest_kcal_per_mol": 0.83}
{"conformer": "4", "shape": "C1-C2-C3-S4 91°; C2-C3-S4-O5 167°; C3-S4-C7-C8 -175°; C10-C11-Si12-C13 -45°", "energy_above_the_lowest_kcal_per_mol": 1.23}
{"conformer": "5", "shape": "C1-C2-C3-S4 88°; C2-C3-S4-O5 -62°; C3-S4-C7-C8 -173°; C10-C11-Si12-C13 -50°", "energy_above_the_lowest_kcal_per_mol": 1.27}

## C=CCS(=O)(=O)[C@@H]1CCOCN1C(=O)OC

{"conformer": "1", "shape": "C1-C2-C3-S4 94°; C2-C3-S4-O5 -51°; C3-S4-C7-C8 -169°; C11-N12-C13-O14 173°; N12-C13-O15-C16 -179°", "energy_above_the_lowest_kcal_per_mol": 0.00}
{"conformer": "2", "shape": "C1-C2-C3-S4 112°; C2-C3-S4-O5 59°; C3-S4-C7-C8 -175°; C11-N12-C13-O14 176°; N12-C13-O15-C16 -180°", "energy_above_the_lowest_kcal_per_mol": 0.51}
{"conformer": "3", "shape": "C1-C2-C3-S4 112°; C2-C3-S4-O5 61°; C3-S4-C7-C8 -177°; C11-N12-C13-O14 -6°; N12-C13-O15-C16 180°", "energy_above_the_lowest_kcal_per_mol": 1.73}
{"conformer": "4", "shape": "C1-C2-C3-S4 102°; C2-C3-S4-O5 -175°; C3-S4-C7-C8 -171°; C11-N12-C13-O14 -8°; N12-C13-O15-C16 179°", "energy_above_the_lowest_kcal_per_mol": 1.75}
{"conformer": "5", "shape": "C1-C2-C3-S4 135°; C2-C3-S4-O5 165°; C3-S4-C7-C8 178°; C11-N12-C13-O14 168°; N12-C13-O15-C16 -178°", "energy_above_the_lowest_kcal_per_mol": 2.52}